# Calculated reaction enthalpies from bond strengths (isolated molecules, 298.15 K, bond dissociation enthalpies in kcal/mol, ±0.5 kcal/mol)

C=CC(C=O)C(N)=O + N -> NC(N)=O + C=CCC=O; broken C-C in C=CC(C=O)C(N)=O 65.7, N-H in N 107.2; formed C-N in NC(N)=O 96.9, C-H in C=CCC=O 79.7; ΔH 172.9 - 176.6 = -3.7 kcal/mol

COC1CCC(=O)C(C(C)C)C1 + OO -> CO + COC1CCC(=O)C(C(C)O)C1; broken C-C in COC1CCC(=O)C(C(C)C)C1 87.9, O-O in OO 50.1; formed C-O in CO 91.8, C-O in COC1CCC(=O)C(C(C)O)C1 97.4; ΔH 138.0 - 189.2 = -51.2 kcal/mol